Conformers of C[C@@H](/C(=N/O)c1ccccc1)[C@H]1CC[C@@H]2[C@H](CC[C@H]3CCC[C@H]32)C1 (computed, isolated molecules, atoms numbered as in the SMILES, hydrogens last, machine-learned potential, ±0.1 kcal/mol)

{"conformer": "1", "shape": "C1-C2-C3-N4 47°; C3-N4-O5-H29 176°; C2-C3-C6-C7 49°; C1-C2-C12-C13 66°; C2 on C12 axial; C23 on C15 equatorial; C17 on C16 equatorial; C14 on C15 equatorial; C24 on C16 equatorial; C20 on C19 axial; C22 on C23 equatorial", "delta_e_kcal_per_mol": 0.00}
{"conformer": "2", "shape": "C1-C2-C3-N4 47°; C3-N4-O5-H29 176°; C2-C3-C6-C7 49°; C1-C2-C12-C13 66°", "delta_e_kcal_per_mol": 3.42}
{"conformer": "3", "shape": "C1-C2-C3-N4 16°; C3-N4-O5-H29 177°; C2-C3-C6-C7 55°; C1-C2-C12-C13 -57°; C2 on C12 axial; C23 on C15 equatorial; C17 on C16 equatorial; C14 on C15 equatorial; C24 on C16 equatorial; C20 on C19 axial; C22 on C23 equatorial", "delta_e_kcal_per_mol": 3.85}
{"conformer": "4", "shape": "C1-C2-C3-N4 94°; C3-N4-O5-H29 -176°; C2-C3-C6-C7 123°; C1-C2-C12-C13 51°", "delta_e_kcal_per_mol": 4.13}
{"conformer": "5", "shape": "C1-C2-C3-N4 115°; C3-N4-O5-H29 -177°; C2-C3-C6-C7 -56°; C1-C2-C12-C13 -44°; C2 on C12 axial; C23 on C15 equatorial; C17 on C16 equatorial; C14 on C15 equatorial; C24 on C16 equatorial; C20 on C19 axial; C22 on C23 equatorial", "delta_e_kcal_per_mol": 5.35}